Computed enthalpies of homolysis of NC1C=N1 (isolated molecules, 298.15 K, some bonds left out, ±0.016 eV)

bond,radicals formed,enthalpy of homolysis (eV)
C-N,[NH2] (amino radical) + [CH]1C=N1,4.102
C-H,N[C]1C=N1 + [H] (hydrogen atom),4.482
C-H,NC1[C]=N1 + [H] (hydrogen atom),3.975